## C56 fullerenes with a closed shell (from a machine-learned potential, ±0.17 eV), calculated

| cage | pairs of pentagons that share an edge | roundness (shortest over longest axis) | energy above the lowest C56 cage with a closed shell (eV) |
| --- | --- | --- | --- |
| C56 no. 637 | 8 | 0.71 | 4.76 |
| C56 no. 715 | 9 | 0.69 | 6.14 |
| C56 no. 631 | 7 | 0.71 | 3.46 |
| C56 no. 475 | 7 | 0.71 | 3.44 |
| C56 no. 606 | 8 | 0.77 | 3.69 |
| C56 no. 24 | 12 | 0.61 | 7.22 |
| C56 no. 407 | 10 | 0.73 | 5.74 |
| C56 no. 635 | 7 | 0.70 | 3.66 |
| C56 no. 424 | 9 | 0.68 | 5.80 |
| C56 no. 214 | 10 | 0.61 | 6.51 |
| C56 no. 442 | 8 | 0.74 | 3.81 |
| C56 no. 847 | 6 | 0.83 | 2.14 |
| C56 no. 614 | 8 | 0.74 | 4.01 |
| C56 no. 703 | 9 | 0.67 | 6.53 |
| C56 no. 714 | 7 | 0.75 | 3.63 |
| C56 no. 903 | 6 | 0.91 | 2.07 |
| C56 no. 736 | 7 | 0.83 | 2.72 |
| C56 no. 585 | 8 | 0.73 | 4.31 |
| C56 no. 499 | 7 | 0.76 | 3.04 |
| C56 no. 829 | 7 | 0.84 | 3.36 |


## C58 fullerenes with a closed shell (±0.17 eV)

- C58 no. 1003: pairs of pentagons that share an edge 8, roundness (shortest over longest axis) 0.70, energy above the lowest C58 cage with a closed shell 4.77 eV
- C58 no. 586: pairs of pentagons that share an edge 8, roundness (shortest over longest axis) 0.69, energy above the lowest C58 cage with a closed shell 4.63 eV
- C58 no. 799: pairs of pentagons that share an edge 8, roundness (shortest over longest axis) 0.64, energy above the lowest C58 cage with a closed shell 5.43 eV
- C58 no. 517: pairs of pentagons that share an edge 8, roundness (shortest over longest axis) 0.69, energy above the lowest C58 cage with a closed shell 4.03 eV
- C58 no. 80: pairs of pentagons that share an edge 10, roundness (shortest over longest axis) 0.60, energy above the lowest C58 cage with a closed shell 6.26 eV
- C58 no. 236: pairs of pentagons that share an edge 9, roundness (shortest over longest axis) 0.62, energy above the lowest C58 cage with a closed shell 5.04 eV
- C58 no. 61: pairs of pentagons that share an edge 12, roundness (shortest over longest axis) 0.59, energy above the lowest C58 cage with a closed shell 7.94 eV
- C58 no. 984: pairs of pentagons that share an edge 7, roundness (shortest over longest axis) 0.70, energy above the lowest C58 cage with a closed shell 3.86 eV
- C58 no. 843: pairs of pentagons that share an edge 8, roundness (shortest over longest axis) 0.72, energy above the lowest C58 cage with a closed shell 3.89 eV
- C58 no. 901: pairs of pentagons that share an edge 6, roundness (shortest over longest axis) 0.70, energy above the lowest C58 cage with a closed shell 2.44 eV
- C58 no. 771: pairs of pentagons that share an edge 6, roundness (shortest over longest axis) 0.72, energy above the lowest C58 cage with a closed shell 1.82 eV
- C58 no. 408: pairs of pentagons that share an edge 10, roundness (shortest over longest axis) 0.67, energy above the lowest C58 cage with a closed shell 6.42 eV
- C58 no. 350: pairs of pentagons that share an edge 11, roundness (shortest over longest axis) 0.64, energy above the lowest C58 cage with a closed shell 6.65 eV
- C58 no. 1184: pairs of pentagons that share an edge 7, roundness (shortest over longest axis) 0.81, energy above the lowest C58 cage with a closed shell 2.74 eV
- C58 no. 342: pairs of pentagons that share an edge 10, roundness (shortest over longest axis) 0.63, energy above the lowest C58 cage with a closed shell 6.15 eV
- C58 no. 1079: pairs of pentagons that share an edge 5, roundness (shortest over longest axis) 0.83, energy above the lowest C58 cage with a closed shell 0.82 eV
- C58 no. 340: pairs of pentagons that share an edge 11, roundness (shortest over longest axis) 0.55, energy above the lowest C58 cage with a closed shell 8.92 eV
- C58 no. 1055: pairs of pentagons that share an edge 6, roundness (shortest over longest axis) 0.78, energy above the lowest C58 cage with a closed shell 2.24 eV
- C58 no. 245: pairs of pentagons that share an edge 10, roundness (shortest over longest axis) 0.60, energy above the lowest C58 cage with a closed shell 5.72 eV
- C58 no. 300: pairs of pentagons that share an edge 9, roundness (shortest over longest axis) 0.67, energy above the lowest C58 cage with a closed shell 4.41 eV
- C58 no. 922: pairs of pentagons that share an edge 6, roundness (shortest over longest axis) 0.76, energy above the lowest C58 cage with a closed shell 1.99 eV
- C58 no. 881: pairs of pentagons that share an edge 7, roundness (shortest over longest axis) 0.77, energy above the lowest C58 cage with a closed shell 3.05 eV
- C58 no. 1026: pairs of pentagons that share an edge 7, roundness (shortest over longest axis) 0.78, energy above the lowest C58 cage with a closed shell 2.85 eV
- C58 no. 923: pairs of pentagons that share an edge 6, roundness (shortest over longest axis) 0.79, energy above the lowest C58 cage with a closed shell 2.24 eV
- C58 no. 821: pairs of pentagons that share an edge 7, roundness (shortest over longest axis) 0.69, energy above the lowest C58 cage with a closed shell 3.25 eV
- C58 no. 40: pairs of pentagons that share an edge 13, roundness (shortest over longest axis) 0.56, energy above the lowest C58 cage with a closed shell 9.36 eV
- C58 no. 380: pairs of pentagons that share an edge 9, roundness (shortest over longest axis) 0.63, energy above the lowest C58 cage with a closed shell 6.19 eV
- C58 no. 458: pairs of pentagons that share an edge 10, roundness (shortest over longest axis) 0.66, energy above the lowest C58 cage with a closed shell 6.05 eV
- C58 no. 102: pairs of pentagons that share an edge 10, roundness (shortest over longest axis) 0.64, energy above the lowest C58 cage with a closed shell 6.14 eV
- C58 no. 417: pairs of pentagons that share an edge 7, roundness (shortest over longest axis) 0.75, energy above the lowest C58 cage with a closed shell 2.09 eV


## C58 fullerenes with a closed shell (±4 kcal/mol)

cage          pairs of pentagons that share an edge  roundness (shortest over longest axis)  energy above the lowest C58 cage with a closed shell (kcal/mol)
C58 no. 1102  6                                      0.78                                    42.6
C58 no. 924   6                                      0.74                                    51.5
C58 no. 902   6                                      0.72                                    54.6
C58 no. 446   7                                      0.75                                    57.2
C58 no. 816   7                                      0.78                                    67.2
C58 no. 567   7                                      0.73                                    73.1
C58 no. 312   8                                      0.71                                    75.6
C58 no. 776   7                                      0.66                                    84.0
C58 no. 979   7                                      0.69                                    86.6
C58 no. 791   8                                      0.66                                    110.3
C58 no. 401   8                                      0.66                                    113.5
C58 no. 858   8                                      0.67                                    114.2
C58 no. 196   10                                     0.73                                    119.0
C58 no. 610   9                                      0.71                                    119.7
C58 no. 328   9                                      0.64                                    121.4
C58 no. 94    10                                     0.67                                    122.5
C58 no. 400   9                                      0.66                                    132.6
C58 no. 364   10                                     0.61                                    146.5
C58 no. 192   10                                     0.66                                    157.3
C58 no. 190   12                                     0.62                                    212.7


## Isomers of C48 with a closed shell (from a machine-learned potential, ±17 kJ/mol)

| cage | pairs of pentagons that share an edge | roundness (shortest over longest axis) | energy above the lowest C48 cage with a closed shell (kJ/mol) |
| --- | --- | --- | --- |
| C48 no. 197 | 7 | 0.84 | 13 |
| C48 no. 199 | 7 | 0.92 | 16 |
| C48 no. 163 | 8 | 0.80 | 53 |
| C48 no. 149 | 8 | 0.87 | 56 |
| C48 no. 165 | 8 | 0.85 | 65 |
| C48 no. 166 | 9 | 0.82 | 147 |
| C48 no. 87 | 9 | 0.74 | 184 |
| C48 no. 108 | 9 | 0.72 | 185 |
| C48 no. 183 | 9 | 0.82 | 185 |
| C48 no. 176 | 9 | 0.78 | 214 |
| C48 no. 110 | 10 | 0.75 | 246 |
| C48 no. 71 | 10 | 0.72 | 260 |
| C48 no. 38 | 10 | 0.67 | 297 |
| C48 no. 125 | 11 | 0.77 | 298 |
| C48 no. 97 | 11 | 0.72 | 333 |
| C48 no. 19 | 12 | 0.66 | 410 |
| C48 no. 119 | 11 | 0.67 | 446 |
| C48 no. 8 | 13 | 0.62 | 503 |
| C48 no. 31 | 13 | 0.64 | 564 |
| C48 no. 186 | 12 | 0.65 | 805 |


## Isomers of C60 with a closed shell (machine-learned potential, ±0.17 eV)

cage,pairs of pentagons that share an edge,roundness (shortest over longest axis),energy above the lowest C60 cage with a closed shell (eV)
C60 no. 1557,5,0.80,4.75
C60 no. 876,6,0.77,5.16
C60 no. 860,6,0.73,6.12
C60 no. 945,7,0.75,6.32
C60 no. 1457,7,0.70,7.38
C60 no. 1030,8,0.74,8.21
C60 no. 1015,9,0.67,10.56
C60 no. 666,10,0.61,11.46


## Isomers of C60 with a closed shell (machine-learned potential, ±4 kcal/mol)

{"cage": "C60 no. 1393", "pairs of pentagons that share an edge": "6", "roundness (shortest over longest axis)": "0.71", "energy above the lowest C60 cage with a closed shell (kcal/mol)": "145.4"}
{"cage": "C60 no. 711", "pairs of pentagons that share an edge": "9", "roundness (shortest over longest axis)": "0.65", "energy above the lowest C60 cage with a closed shell (kcal/mol)": "199.1"}
{"cage": "C60 no. 540", "pairs of pentagons that share an edge": "9", "roundness (shortest over longest axis)": "0.66", "energy above the lowest C60 cage with a closed shell (kcal/mol)": "203.6"}
{"cage": "C60 no. 478", "pairs of pentagons that share an edge": "11", "roundness (shortest over longest axis)": "0.56", "energy above the lowest C60 cage with a closed shell (kcal/mol)": "258.6"}